# Computed conformers (gas phase, atoms numbered as in the SMILES, hydrogens last, from a machine-learned potential, ±0.1 kcal/mol)

## CC(C)O[C@@H]1S[C@@H](CC(=O)n2cncn2)N(C=O)[C@@H]2CCC[C@]12C

conformer: shape | energy above the lowest (kcal/mol)
1: C1-C2-O4-C5 -84°; C2-O4-C5-S6 -76°; S6-C7-C8-C9 -172°; C7-C8-C9-O10 50°; C8-C9-N11-C12 -180° | 0.00
2: C1-C2-O4-C5 -166°; C2-O4-C5-S6 -99°; S6-C7-C8-C9 -177°; C7-C8-C9-O10 20°; C8-C9-N11-C12 176° | 0.19
3: C1-C2-O4-C5 -84°; C2-O4-C5-S6 -77°; S6-C7-C8-C9 -171°; C7-C8-C9-O10 28°; C8-C9-N11-C12 -178° | 0.28
4: C1-C2-O4-C5 -168°; C2-O4-C5-S6 -100°; S6-C7-C8-C9 -170°; C7-C8-C9-O10 91°; C8-C9-N11-C12 165° | 2.54
5: C1-C2-O4-C5 -162°; C2-O4-C5-S6 -128°; S6-C7-C8-C9 -178°; C7-C8-C9-O10 73°; C8-C9-N11-C12 174° | 2.84

## CC(C)O[C@@H]1S[C@@H](CC(=O)n2cncn2)N(C=O)[C@H]2CCC[C@@]12C

1: C1-C2-O4-C5 -84°; C2-O4-C5-S6 -82°; S6-C7-C8-C9 -56°; C7-C8-C9-O10 -63°; C8-C9-N11-C12 -176° | 0.00
2: C1-C2-O4-C5 155°; C2-O4-C5-S6 -80°; S6-C7-C8-C9 -56°; C7-C8-C9-O10 -64°; C8-C9-N11-C12 -176° | 0.02
3: C1-C2-O4-C5 81°; C2-O4-C5-S6 -95°; S6-C7-C8-C9 -52°; C7-C8-C9-O10 -66°; C8-C9-N11-C12 -176° | 1.06
4: C1-C2-O4-C5 -168°; C2-O4-C5-S6 -99°; S6-C7-C8-C9 -168°; C7-C8-C9-O10 30°; C8-C9-N11-C12 -179° | 3.89
5: C1-C2-O4-C5 156°; C2-O4-C5-S6 -83°; S6-C7-C8-C9 -66°; C7-C8-C9-O10 -13°; C8-C9-N11-C12 178° | 6.85